# Conformers, computed (isolated molecules, atoms numbered as in the SMILES, hydrogens last, from a machine-learned potential, ±0.1 kcal/mol)

## S[C@H](Br)CCC1CCC1

conformer	shape	relative energy (kcal/mol)
1	H10-S1-C2-Br3 -62°; S1-C2-C4-C5 -179°; C2-C4-C5-C6 56°; C4-C5-C6-C7 167°	0.00
2	H10-S1-C2-Br3 -59°; S1-C2-C4-C5 -172°; C2-C4-C5-C6 -179°; C4-C5-C6-C7 68°	0.05
3	H10-S1-C2-Br3 72°; S1-C2-C4-C5 -170°; C2-C4-C5-C6 178°; C4-C5-C6-C7 173°	0.11
4	H10-S1-C2-Br3 -60°; S1-C2-C4-C5 -61°; C2-C4-C5-C6 -58°; C4-C5-C6-C7 -61°	0.30
5	H10-S1-C2-Br3 -59°; S1-C2-C4-C5 -64°; C2-C4-C5-C6 -177°; C4-C5-C6-C7 -68°	0.31

## S[C@H](Br)CC[C@H]1CO1

conformer	shape	relative energy (kcal/mol)
1	H9-S1-C2-Br3 -62°; S1-C2-C4-C5 -172°; C2-C4-C5-C6 68°; C4-C5-C6-C7 -145°	0.00
2	H9-S1-C2-Br3 -59°; S1-C2-C4-C5 -175°; C2-C4-C5-C6 177°; C4-C5-C6-C7 -143°	0.30
3	H9-S1-C2-Br3 71°; S1-C2-C4-C5 -63°; C2-C4-C5-C6 -179°; C4-C5-C6-C7 -143°	0.66
4	H9-S1-C2-Br3 -66°; S1-C2-C4-C5 57°; C2-C4-C5-C6 178°; C4-C5-C6-C7 -141°	0.68
5	H9-S1-C2-Br3 70°; S1-C2-C4-C5 -62°; C2-C4-C5-C6 -62°; C4-C5-C6-C7 100°	0.84

## S[C@H](Br)CC[C@@H]1CO1

conformer	shape	relative energy (kcal/mol)
1	H9-S1-C2-Br3 63°; S1-C2-C4-C5 -64°; C2-C4-C5-C6 -67°; C4-C5-C6-C7 145°	0.00
2	H9-S1-C2-Br3 -159°; S1-C2-C4-C5 -62°; C2-C4-C5-C6 -58°; C4-C5-C6-C7 150°	0.14
3	H9-S1-C2-Br3 73°; S1-C2-C4-C5 -176°; C2-C4-C5-C6 53°; C4-C5-C6-C7 131°	0.31
4	H9-S1-C2-Br3 -66°; S1-C2-C4-C5 57°; C2-C4-C5-C6 175°; C4-C5-C6-C7 141°	0.52
5	H9-S1-C2-Br3 73°; S1-C2-C4-C5 -171°; C2-C4-C5-C6 176°; C4-C5-C6-C7 142°	0.62